**Proton affinities, calculated (gas phase, 298.15 K, machine-learned potential, ±0.03 eV)**

CS(=O)(=O)CNS(=O)(=O)c1cccc(CN)c1

ion formed	atom	proton affinity (eV)
CS(=O)(=O)CNS(=O)(=O)c1cccc(C[NH3+])c1	N	10.009
CS(=O)(=O)CNS(=O)(=[OH+])c1cccc(CN)c1	O	8.976

CS(=O)(=O)CNS(=O)(=O)c1cccc(CO)c1

ion formed	atom	proton affinity (eV)
CS(=O)(=O)CNS(=O)(=[OH+])c1cccc(CO)c1	O	8.945
CS(=O)(=O)CNS(=O)(=O)c1cccc(C[OH2+])c1	O	8.929
CS(=O)(=[OH+])CNS(=O)(=O)c1cccc(CO)c1	O	8.793

CS(=O)(=O)CNS(=O)(=O)c1cccc(O)c1

ion formed	atom	proton affinity (eV)
CS(=O)(=O)CNS(=O)(=[OH+])c1cccc(O)c1	O	8.860
CS(=O)(=[OH+])CNS(=O)(=O)c1cccc(O)c1	O	8.814
CS(=O)(=O)CNS(=O)(=O)c1cccc([OH2+])c1	O	8.049

CS(=O)(=O)CNS(=O)(=O)c1cccc(S)c1

ion formed	atom	proton affinity (eV)
CS(=O)(=O)CNS(=O)(=[OH+])c1cccc(S)c1	O	8.818
CS(=O)(=[OH+])CNS(=O)(=O)c1cccc(S)c1	O	8.749
CS(=O)(=O)CNS(=O)(=O)c1cccc([SH2+])c1	S	8.225

CS(=O)(=O)CNS(=O)(=O)c1cccc([N+](=O)[O-])c1

ion formed	atom	proton affinity (eV)
CS(=O)(=[OH+])CNS(=O)(=O)c1cccc([N+](=O)[O-])c1	O	8.564
CS(=O)(=O)CNS(=O)(=[OH+])c1cccc([N+](=O)[O-])c1	O	8.550

CS(=O)(=O)c1cccc(S(=O)(=O)NCC(=O)O)c1

ion formed	atom	proton affinity (eV)
CS(=O)(=O)c1cccc(S(=O)(=O)NCC(O)=[OH+])c1	O	8.676
CS(=O)(=O)c1cccc(S(=O)(=[OH+])NCC(=O)O)c1	O	8.637
CS(=O)(=[OH+])c1cccc(S(=O)(=O)NCC(=O)O)c1	O	8.448

CS(=O)(=O)c1cccc(S(=O)(=O)NCC2CC2)c1

ion formed	atom	proton affinity (eV)
CS(=O)(=O)c1cccc(S(=O)(=[OH+])NCC2CC2)c1	O	8.492
CS(=O)(=[OH+])c1cccc(S(=O)(=O)NCC2CC2)c1	O	8.446

CS(=O)(=O)c1cccc(S(=O)(=O)NCCO)c1

ion formed	atom	proton affinity (eV)
CS(=O)(=O)c1cccc(S(=O)(=O)NCC[OH2+])c1	O	8.899
CS(=O)(=[OH+])c1cccc(S(=O)(=O)NCCO)c1	O	8.862
CS(=O)(=O)c1cccc(S(=O)(=[OH+])NCCO)c1	O	8.855